Geometry and vibrations of CN(C)[C@H](N)[C@H]1CC[C@H]2C[C@@H](Cc3ccoc3)CC[C@@H]2C1, C18H30N2O, computed (isolated molecules, Å, at the energy minimum)

51
C18H30N2O
C 2.672 -3.515 -1.469
N 3.340 -2.849 -0.368
C 4.610 -3.489 -0.090
C 2.516 -2.719 0.838
N 2.033 -3.958 1.439
C 1.334 -1.779 0.604
C 0.641 -1.401 1.909
C -0.674 -0.671 1.620
C -0.597 0.238 0.380
C -1.550 1.421 0.518
C -1.471 2.394 -0.655
C -2.427 3.571 -0.484
C -3.881 3.221 -0.573
C -4.979 3.997 -0.066
C -6.110 3.331 -0.399
O -5.813 2.193 -1.076
C -4.454 2.145 -1.171
C -0.033 2.879 -0.808
C 0.923 1.708 -0.995
C 0.841 0.698 0.144
C 1.764 -0.500 -0.127
H 1.743 -3.005 -1.718
H 3.318 -3.482 -2.345
H 2.445 -4.572 -1.265
H 5.242 -3.437 -0.976
H 4.514 -4.551 0.185
H 5.114 -2.967 0.722
H 3.168 -2.246 1.580
H 2.797 -4.582 1.660
H 1.415 -4.447 0.805
H 0.597 -2.315 -0.009
H 1.314 -0.752 2.477
H 0.466 -2.285 2.518
H -1.476 -1.399 1.482
H -0.951 -0.068 2.488
H -0.899 -0.339 -0.504
H -1.290 1.970 1.432
H -2.572 1.060 0.652
H -1.739 1.858 -1.575
H -2.200 4.327 -1.242
H -2.233 4.046 0.482
H -4.920 4.925 0.476
H -7.154 3.522 -0.236
H -4.055 1.289 -1.683
H 0.246 3.445 0.087
H 0.042 3.566 -1.654
H 1.951 2.063 -1.100
H 0.674 1.194 -1.931
H 1.171 1.202 1.062
H 2.786 -0.248 0.165
H 1.802 -0.685 -1.203

Vibrational wavenumbers, cm⁻¹: 18, 24, 37, 57, 74, 84, 106, 129, 149, 178, 196, 225, 244, 252, 258, 264, 275, 292, 299, 314, 334, 350, 382, 407, 438, 451, 472, 490, 497, 525, 571, 602, 612, 625, 647, 713, 738, 763, 787, 794, 819, 860, 864, 872, 881, 889, 893, 903, 926, 928, 984, 993, 1003, 1019, 1030, 1047, 1052, 1066, 1073, 1075, 1082, 1092, 1111, 1116, 1120, 1127, 1134, 1144, 1162, 1165, 1172, 1181, 1188, 1210, 1215, 1227, 1246, 1258, 1266, 1276, 1279, 1302, 1305, 1307, 1311, 1318, 1330, 1342, 1351, 1358, 1370, 1374, 1376, 1388, 1390, 1398, 1403, 1404, 1410, 1421, 1428, 1441, 1470, 1481, 1483, 1489, 1489, 1492, 1494, 1502, 1503, 1513, 1515, 1526, 1543, 1640, 1654, 2935, 2945, 2970, 2984, 2984, 2989, 2998, 3004, 3009, 3015, 3019, 3025, 3030, 3031, 3049, 3058, 3061, 3064, 3067, 3067, 3073, 3077, 3113, 3116, 3126, 3253, 3278, 3291, 3502, 3594
Zero-point energy: 1213.4 kJ/mol
Entropy at 298.15 K (vibrations below 60 cm^-1 counted as 60): 616.6 J/(mol K)
Rotational constants (GHz): 0.782, 0.110, 0.105